## Deprotonation enthalpies (calculated, isolated molecules, 298.15 K, ±2 kJ/mol)

### C=C(C)CC(=O)OOC

ion formed	atom	deprotonation enthalpy (kJ/mol)
C=C(C)[CH-]C(=O)OOC	C	1475.1

### NC(=O)c1cscc1F

ion formed	atom	deprotonation enthalpy (kJ/mol)
[NH-]C(=O)c1cscc1F	N	1486.8

### COC1CN1

ion formed	atom	deprotonation enthalpy (kJ/mol)
COC1C[N-]1	N	1593.9